**Bonds broken and formed, computed (isolated molecules, 298.15 K, bond dissociation enthalpies in kJ/mol, from a machine-learned potential, ±1.8 kJ/mol)**

BrC1=CCCC1 + Br (hydrogen bromide) → BrBr (bromine) + C1=CCCC1; broken Br-C in BrC1=CCCC1 354.8, Br-H in Br (hydrogen bromide) 364.7; formed Br-Br in BrBr (bromine) 192.5, C-H in C1=CCCC1 476.2; ΔH 719.5 - 668.7 = 50.8 kJ/mol